Computed vibrations (gas phase, harmonic)

C1C[C@@H]2SCSCC[C@@H]2CO1, C8H14OS2

Vibrational wavenumbers, cm⁻¹: 57, 138, 165, 200, 238, 262, 280, 319, 323, 376, 401, 441, 530, 562, 626, 656, 710, 736, 770, 812, 850, 858, 896, 908, 944, 974, 1007, 1044, 1050, 1070, 1118, 1144, 1156, 1184, 1196, 1215, 1229, 1243, 1276, 1279, 1301, 1329, 1334, 1345, 1373, 1380, 1393, 1414, 1424, 1458, 1462, 1481, 1498, 1500, 1510, 2980, 2983, 3012, 3032, 3042, 3043, 3063, 3064, 3079, 3094, 3100, 3113, 3121, 3126
Zero-point energy: 564.0 kJ/mol
Entropy at 298.15 K (vibrations below 60 cm^-1 counted as 60): 416.5 J/(mol K)
Rotational constants (GHz): 1.515, 0.639, 0.521

C1C[C@@H]2Sc3nn[nH]c3[C@@H]2O1, C6H7N3OS

Vibrational wavenumbers, cm⁻¹: 53, 122, 220, 233, 297, 390, 420, 474, 548, 567, 598, 663, 698, 714, 738, 851, 886, 924, 950, 956, 1013, 1039, 1064, 1080, 1091, 1156, 1186, 1207, 1232, 1250, 1276, 1294, 1309, 1332, 1349, 1381, 1390, 1484, 1503, 1523, 1609, 3022, 3066, 3087, 3126, 3134, 3141, 3667
Zero-point energy: 360.7 kJ/mol
Entropy at 298.15 K (vibrations below 60 cm^-1 counted as 60): 380.1 J/(mol K)
Rotational constants (GHz): 1.807, 0.957, 0.708

C1C[C@@H]2Sc3nn[nH]c3[C@H]2O1, C6H7N3OS

Vibrational wavenumbers, cm⁻¹: 97, 127, 197, 240, 262, 344, 408, 443, 484, 537, 573, 657, 691, 716, 818, 826, 876, 928, 992, 1000, 1009, 1042, 1068, 1109, 1125, 1176, 1195, 1211, 1224, 1250, 1286, 1313, 1330, 1361, 1371, 1376, 1411, 1482, 1507, 1529, 1583, 2943, 3048, 3062, 3080, 3122, 3145, 3670
Zero-point energy: 360.3 kJ/mol
Entropy at 298.15 K (vibrations below 60 cm^-1 counted as 60): 380.1 J/(mol K)
Rotational constants (GHz): 1.982, 0.846, 0.608

C1C[C@@H]2c3n[nH]nc3C[C@@H]12, C7H9N3

Vibrational wavenumbers, cm⁻¹: 139, 221, 290, 310, 375, 439, 476, 518, 570, 657, 695, 740, 764, 820, 873, 903, 954, 973, 1000, 1022, 1057, 1086, 1142, 1149, 1152, 1165, 1202, 1207, 1222, 1246, 1249, 1260, 1300, 1384, 1400, 1429, 1446, 1486, 1492, 1501, 1511, 1592, 2994, 3016, 3050, 3072, 3081, 3125, 3137, 3150, 3690
Zero-point energy: 417.1 kJ/mol
Entropy at 298.15 K (vibrations below 60 cm^-1 counted as 60): 350.3 J/(mol K)
Rotational constants (GHz): 3.488, 1.087, 0.863